Enthalpies of homolysis, calculated (gas phase, 298.15 K, ±0.5 kcal/mol)

Oc1nccc(F)n1:

bond: radicals formed | enthalpy of homolysis (kcal/mol)
O-H: [O]c1nccc(F)n1 + [H] | 104.2
C-H: Oc1n[c]cc(F)n1 + [H] | 108.8
C-H: Oc1nc[c]c(F)n1 + [H] | 118.0
C-O: [OH] + Fc1ccn[c]n1 | 119.0
C-F: Oc1n[c]ccn1 + [F] | 126.6

Oc1nccc(S)n1:

C-S: Oc1n[c]ccn1 + [SH] | 85.8
S-H: Oc1nccc([S])n1 + [H] | 89.4
O-H: [O]c1nccc(S)n1 + [H] | 103.6
C-H: Oc1n[c]cc(S)n1 + [H] | 108.1
C-H: Oc1nc[c]c(S)n1 + [H] | 116.5
C-O: [OH] + Sc1ccn[c]n1 | 118.3

Sc1ccnc(Br)n1:

C-Br: Sc1ccn[c]n1 + [Br] | 77.7
C-S: [SH] + Brc1n[c]ccn1 | 86.1
S-H: [S]c1ccnc(Br)n1 + [H] | 90.0
C-H: Sc1c[c]nc(Br)n1 + [H] | 108.1
C-H: Sc1[c]cnc(Br)n1 + [H] | 115.6

Brc1coc(Br)n1:

C-Br: Brc1co[c]n1 + [Br] | 84.3
C-Br: [Br] + Brc1n[c]co1 | 85.1
C-H: Brc1[c]oc(Br)n1 + [H] | 123.4

Brc1cocn1:

C-Br: [Br] + [c]1cocn1 | 85.1
C-H: Brc1co[c]n1 + [H] | 119.6
C-H: Brc1[c]ocn1 + [H] | 123.2

Brc1ncco1:

C-Br: [Br] + [c]1ncco1 | 84.1
C-H: Brc1n[c]co1 + [H] | 119.5
C-H: Brc1nc[c]o1 + [H] | 121.8

C#Cc1coc(Br)n1:

C-Br: C#Cc1co[c]n1 + [Br] | 84.0
C-H: C#Cc1[c]oc(Br)n1 + [H] | 122.4
C-H: [C]#Cc1coc(Br)n1 + [H] | 131.3
C-C: [C]#C + Brc1n[c]co1 | 144.9